Proton affinities (computed, gas phase, 298.15 K, machine-learned potential, ±0.02 eV):

C#CC(Br)NC(=O)c1ccccc1:

| ion formed | atom | proton affinity (eV) |
| --- | --- | --- |
| C#CC(Br)NC(=[OH+])c1ccccc1 | O | 9.094 |

CC(C)C1CC([N+](=O)[O-])CCC1=O:

| ion formed | atom | proton affinity (eV) |
| --- | --- | --- |
| CC(C)C1CC([N+](=O)[O-])CCC1=[OH+] | O | 8.697 |